Bond dissociation enthalpy by substituent (computed, gas phase, 298.15 K, ±0.02 eV)

substituent: molecule, product, bond dissociation enthalpy (eV)
- hydroxymethyl: CSC(C)CCCO, CS[CH]CCCO + [CH3], 3.555
- ethyl: CCCCC(C)SC, CCCC[CH]SC + [CH3], 3.564
- tert-butyl: CSC(C)CCC(C)(C)C, CS[CH]CCC(C)(C)C + [CH3], 3.567
- H: CCC(C)SC, CC[CH]SC + [CH3], 3.570
- cyano: CSC(C)CCC#N, CS[CH]CCC#N + [CH3], 3.583

- 2-thienyl: N#Cc1ccc(CC(C(=O)O)c2cccs2)cc1, N#Cc1ccc(CC(C([O])=O)c2cccs2)cc1 + [H], 4.765
- cyclopropyl: N#Cc1ccc(CC(C(=O)O)C2CC2)cc1, N#Cc1ccc(CC(C([O])=O)C2CC2)cc1 + [H], 4.773
- H: N#Cc1ccc(CCC(=O)O)cc1, N#Cc1ccc(CCC([O])=O)cc1 + [H], 4.790
- cyano: N#Cc1ccc(CC(C#N)C(=O)O)cc1, N#Cc1ccc(CC(C#N)C([O])=O)cc1 + [H], 4.832
- difluoromethyl: N#Cc1ccc(CC(C(=O)O)C(F)F)cc1, N#Cc1ccc(CC(C([O])=O)C(F)F)cc1 + [H], 4.844

- 4-chlorophenyl: COP(OC)OCc1ccc(Cl)cc1, COP([O])OC + [CH2]c1ccc(Cl)cc1, 2.007
- formyl: COP(OC)OCC=O, COP([O])OC + [CH2]C=O, 2.180
- mercapto: COP(OC)OCS, COP([O])OC + [CH2]S, 2.286
- methyl: CCOP(OC)OC, [CH2]C + COP([O])OC, 2.553
- nitro: COP(OC)OC[N+](=O)[O-], COP([O])OC + [CH2][N+](=O)[O-], 2.583